**Geometry (calculated, isolated molecules, Å, at the energy minimum)**

O=C[C@@H](/C=C/c1ccco1)CC(=O)O, C10H10O4:

Rotational constants (GHz): 1.018, 0.348, 0.289

24
C10H10O4
C -0.208 -0.088 -1.890
O -0.727 -1.657 -3.646
H 1.709 -1.099 -2.051
O 1.597 2.051 -1.481
C -1.189 0.904 2.975
H -0.678 -2.129 4.138
H -2.165 -0.978 -2.416
H -1.374 0.313 5.141
C -0.858 0.126 1.905
H -0.573 0.935 -2.026
O 3.364 0.735 -1.874
O -0.630 -1.154 2.316
C -1.104 -0.980 -2.721
H 1.284 -0.147 -3.449
C -1.165 0.050 4.120
H -0.920 1.461 0.230
H 3.805 1.539 -1.571
C 1.237 -0.167 -2.358
C -0.822 -1.178 3.661
C 2.043 0.994 -1.848
H -0.131 -1.470 -0.159
C -0.357 -0.447 -0.440
H -1.418 1.954 2.941
C -0.722 0.431 0.502

O=C[C@@H](/C=C/c1cccs1)CCl, C9H9ClOS:

Rotational constants (GHz): 1.905, 0.257, 0.244

21
C9H9ClOS
C -0.365 0.416 0.371
H -3.308 -3.338 1.589
H 3.142 0.382 0.230
C -3.093 -1.261 2.282
C -2.826 -2.376 1.540
H 0.646 -0.938 -0.886
C 2.993 0.592 -0.824
C 1.284 1.161 -2.573
H 1.410 2.036 -0.630
H -3.856 -1.220 3.043
H 0.438 1.816 -2.843
C -2.253 -0.172 1.933
H -0.414 1.439 0.729
O 1.876 0.532 -3.412
S -1.560 -2.109 0.419
C -1.359 -0.477 0.936
H 3.228 -0.285 -1.420
H -2.296 0.803 2.396
C 0.577 0.082 -0.520
Cl 4.164 1.861 -1.276
C 1.572 1.057 -1.084

O=C[C@@H](/C=C/c1cccs1)[N+](=O)[O-], C8H7NO3S:

Rotational constants (GHz): 1.444, 0.315, 0.297

20
C8H7NO3S
H 1.493 -3.807 -2.512
C 0.692 -1.377 -0.096
S 0.616 -1.653 -1.796
H -0.579 2.063 1.680
C 1.610 -3.503 -0.336
H -2.761 2.483 -0.468
H 1.387 -2.486 1.618
C -0.862 2.066 0.632
O -0.545 3.518 -1.151
N -0.282 3.314 0.026
C 1.248 -2.455 0.548
O 0.387 4.034 0.744
O -3.103 1.826 1.415
C 0.216 -0.160 0.529
C 1.324 -3.203 -1.637
H -0.507 0.869 -1.179
C -0.355 0.872 -0.106
C -2.382 2.147 0.510
H 2.059 -4.433 -0.025
H 0.343 -0.115 1.605

O=C[C@@H](/C=C\c1cccs1)[N+](=O)[O-], C8H7NO3S:

Rotational constants (GHz): 1.367, 0.384, 0.350

20
C8H7NO3S
O 2.604 1.241 -2.560
H -1.461 0.666 0.459
H -1.733 -1.857 3.976
O 2.889 1.991 -0.540
N 2.252 1.413 -1.402
C 0.862 -0.588 -1.282
H -2.466 0.408 2.866
C -0.131 1.596 -1.907
H 0.735 1.138 0.017
C -1.455 -1.494 3.002
H 1.356 -0.915 -2.186
C -1.252 -0.168 1.113
C -0.462 -1.234 0.749
S -0.437 -2.425 1.997
C 0.895 0.886 -1.027
C 0.277 -1.489 -0.479
O -1.196 1.951 -1.478
H 0.377 -2.529 -0.765
C -1.815 -0.318 2.405
H 0.161 1.726 -2.960